Calculated geometry and vibrations (isolated molecules, Å, at the energy minimum)

**COc1ccc(COC[N+](=O)[O-])cc1, C9H11NO4**

25
COc1ccc(COC[N+](=O)[O-])cc1
C 0.01 2.68 -1.29
H 1.03 -5.10 -0.04
C -0.92 -0.26 0.42
O 0.15 3.03 0.02
C -0.48 2.15 0.97
H -1.56 2.23 0.86
O -1.55 2.67 -3.01
O 1.33 -3.17 0.42
O -2.21 3.52 -1.12
H 1.99 1.13 1.42
C 1.72 -0.93 0.95
N -1.38 2.99 -1.84
H 0.13 1.61 -1.49
H 0.06 -3.97 -1.01
H 2.74 -1.22 1.16
C -0.04 0.73 0.83
H -0.39 -4.31 0.68
H -1.22 -2.32 -0.06
C 0.82 -1.92 0.54
H -0.20 2.57 1.93
H -1.94 0.00 0.20
C 0.45 -4.19 -0.01
H 0.68 3.27 -1.90
C 1.29 0.37 1.10
C -0.51 -1.58 0.27

Harmonic vibrations (cm^-1): 16, 29, 46, 65, 111, 149, 189, 240, 265, 317, 345, 358, 400, 424, 480, 508, 529, 570, 598, 646, 703, 726, 774, 828, 840, 860, 896, 940, 960, 983, 1006, 1032, 1080, 1115, 1133, 1183, 1193, 1200, 1214, 1248, 1274, 1294, 1316, 1339, 1360, 1372, 1397, 1417, 1456, 1480, 1489, 1508, 1517, 1518, 1557, 1626, 1631, 1665, 3025, 3071, 3077, 3095, 3131, 3162, 3164, 3172, 3181, 3208, 3223
Zero-point energy: 520.0 kJ/mol
Entropy at 298.15 K (vibrations below 60 cm^-1 counted as 60): 479.3 J/(mol K)
Rotational constants (GHz): 1.459, 0.326, 0.296

**C=C/C=C(\C(=O)c1ccco1)[C@H]1CO1, C11H10O3**

24
C=C/C=C(\C(=O)c1ccco1)[C@H]1CO1
H -3.14 1.01 -0.16
H 2.41 -2.70 -0.61
C -0.71 0.45 -1.14
H 3.11 1.62 2.02
H 1.69 1.08 0.12
C 1.26 1.16 1.11
O -2.91 0.76 1.94
C 0.39 -0.44 -1.52
C -0.17 0.95 1.27
C 1.90 -1.98 -1.21
C 2.02 -1.60 -2.51
H 1.64 1.54 3.15
O 0.92 -1.29 -0.59
C 1.03 -0.59 -2.72
H 2.72 -1.99 -3.23
C -3.06 -0.55 1.38
C 2.05 1.46 2.15
C -1.05 0.63 0.30
C -2.51 0.55 0.59
H -4.08 -0.87 1.23
H 0.80 -0.05 -3.61
H -0.58 1.12 2.26
O -1.36 1.01 -2.00
H -2.37 -1.29 1.78

Harmonic vibrations (cm^-1): 34, 57, 64, 83, 117, 148, 182, 188, 228, 274, 317, 348, 366, 484, 506, 593, 608, 641, 674, 728, 767, 771, 839, 861, 890, 899, 905, 907, 930, 945, 965, 988, 1023, 1029, 1048, 1105, 1110, 1149, 1168, 1182, 1191, 1224, 1262, 1273, 1295, 1331, 1363, 1424, 1433, 1458, 1510, 1524, 1612, 1637, 1688, 1699, 3112, 3148, 3155, 3158, 3178, 3212, 3246, 3263, 3277, 3290
Zero-point energy: 485.0 kJ/mol
Entropy at 298.15 K (vibrations below 60 cm^-1 counted as 60): 476.1 J/(mol K)
Rotational constants (GHz): 0.985, 0.517, 0.414

**C[N+](C)([O-])CCC(F)(F)F, C5H10F3NO**

20
C[N+](C)([O-])CCC(F)(F)F
F 0.77 -0.96 -3.59
F -1.24 -0.57 -2.91
C -0.40 -0.38 -0.16
H 0.83 2.01 1.87
H 1.03 1.89 0.12
H -0.61 2.13 0.81
F -0.21 -2.34 -2.25
O 1.49 -0.35 1.24
H 1.48 -0.68 -1.09
H -1.60 0.28 2.10
C -0.60 -0.13 2.23
C 0.37 1.67 0.95
H -0.11 0.29 3.10
C -0.04 -1.04 -2.53
H 0.64 0.75 -1.70
H -0.58 -1.42 0.08
C 0.51 -0.27 -1.36
H -1.35 0.13 -0.32
N 0.25 0.20 1.06
H -0.63 -1.21 2.31

Harmonic vibrations (cm^-1): 31, 68, 121, 147, 227, 249, 284, 321, 358, 380, 412, 452, 498, 540, 545, 576, 667, 798, 808, 866, 940, 960, 982, 1032, 1088, 1122, 1151, 1186, 1223, 1242, 1266, 1287, 1312, 1356, 1377, 1421, 1435, 1460, 1468, 1489, 1491, 1497, 1502, 1518, 3051, 3057, 3069, 3088, 3138, 3156, 3159, 3166, 3190, 3196
Zero-point energy: 421.2 kJ/mol
Entropy at 298.15 K (vibrations below 60 cm^-1 counted as 60): 418.9 J/(mol K)
Rotational constants (GHz): 2.654, 0.643, 0.639

**C[C@H](c1cccc2ccc(F)cc12)N1CCC[C@@H]1[Si](C)(C)C, C19H26FNSi**

48
C[C@H](c1cccc2ccc(F)cc12)N1CCC[C@@H]1[Si](C)(C)C
C -0.95 3.78 -2.35
C -2.32 0.31 -0.35
C -3.60 -0.08 -0.57
H 2.65 0.69 -1.71
H 3.34 -2.12 3.24
H -5.49 0.25 -1.55
C -4.49 0.61 -1.41
H 0.26 -4.29 1.24
H 0.75 1.24 2.33
H 3.05 -2.05 -0.47
C -2.24 3.36 -2.52
H 3.63 -3.13 1.83
C 2.88 -2.84 2.57
C 0.12 -1.63 3.09
C -2.70 2.20 -1.85
H -0.78 -1.22 2.64
H 1.45 1.83 0.01
C 2.38 -0.36 -1.63
H 0.27 0.09 -2.08
C 0.49 1.32 0.17
C -0.49 1.95 -0.80
H -0.01 2.72 1.74
C -1.83 1.48 -0.98
H -0.59 4.66 -2.86
H -0.34 -3.02 0.18
H -1.66 -0.29 0.27
Si 1.35 -2.14 1.77
H 3.91 -0.57 -0.06
H 1.24 -3.76 -0.13
H 2.74 -0.87 -2.53
F -4.06 -1.20 0.03
H 2.65 -3.73 3.16
C 0.88 -0.51 -1.41
H -0.93 1.22 1.81
H -4.68 2.30 -2.70
H -0.17 -2.50 3.68
C 1.85 -0.65 0.72
C 2.93 -0.97 -0.34
H 0.54 -0.89 3.76
N 0.65 -0.13 -0.01
C -0.08 3.07 -1.49
C 0.05 1.64 1.61
C 0.56 -3.42 0.66
H 2.22 0.14 1.38
H 0.93 3.42 -1.36
H -2.92 3.89 -3.17
C -4.03 1.74 -2.04
H 0.60 -1.55 -1.54

Harmonic vibrations (cm^-1): 25, 30, 42, 63, 80, 112, 116, 139, 144, 152, 168, 174, 187, 188, 190, 208, 210, 233, 234, 240, 282, 295, 327, 346, 354, 428, 432, 446, 468, 501, 524, 541, 568, 584, 598, 616, 649, 675, 680, 697, 701, 710, 726, 749, 760, 766, 782, 795, 824, 846, 855, 860, 870, 881, 888, 902, 918, 923, 930, 939, 953, 969, 971, 987, 1010, 1038, 1066, 1072, 1078, 1102, 1124, 1145, 1150, 1181, 1194, 1210, 1218, 1228, 1260, 1268, 1279, 1281, 1284, 1285, 1292, 1315, 1338, 1340, 1347, 1363, 1369, 1389, 1406, 1413, 1414, 1457, 1458, 1461, 1469, 1471, 1476, 1480, 1494, 1495, 1501, 1502, 1504, 1517, 1554, 1630, 1645, 1676, 2927, 3024, 3024, 3026, 3029, 3033, 3035, 3048, 3050, 3099, 3104, 3105, 3106, 3108, 3109, 3111, 3116, 3124, 3128, 3137, 3168, 3178, 3184, 3201, 3215, 3217
Zero-point energy: 1066.5 kJ/mol
Entropy at 298.15 K (vibrations below 60 cm^-1 counted as 60): 651.6 J/(mol K)
Rotational constants (GHz): 0.420, 0.183, 0.149

**C=CC/C=C/[C@H](C=O)Cc1ccccc1, C14H16O**

31
C=CC/C=C/[C@H](C=O)Cc1ccccc1
H -1.44 -2.26 3.68
H 1.92 1.51 1.53
C -0.50 0.36 -1.42
H 2.09 -3.19 1.44
O 0.82 3.98 0.98
H 0.14 -3.94 2.78
H -1.09 0.14 3.24
C -0.60 -1.95 3.09
H 0.64 1.91 2.66
H -2.38 -0.06 -5.37
H -1.98 -1.54 -4.34
C 1.59 -1.11 1.59
H 0.93 -0.18 -2.90
C -0.14 -0.32 -2.71
H 2.44 -0.79 1.01
C 0.88 1.30 1.78
C 0.30 -2.89 2.58
H -1.52 0.24 -1.08
C 0.06 3.25 0.40
H 1.38 1.19 -1.00
H -0.32 -1.39 -2.62
C -1.81 -0.50 -4.56
C -0.39 -0.59 2.84
H -0.80 1.27 -4.09
C 0.35 1.07 -0.68
C 1.39 -2.47 1.83
C 0.70 -0.16 2.09
C -0.01 1.75 0.62
C -0.94 0.22 -3.85
H -1.06 1.52 0.84
H -0.63 3.64 -0.36

Harmonic vibrations (cm^-1): 17, 20, 44, 61, 70, 81, 107, 118, 180, 219, 250, 320, 348, 350, 403, 410, 449, 477, 507, 572, 629, 667, 696, 712, 761, 818, 848, 853, 858, 892, 915, 930, 938, 955, 986, 996, 1004, 1015, 1019, 1021, 1050, 1060, 1076, 1108, 1135, 1144, 1172, 1197, 1199, 1234, 1248, 1269, 1297, 1309, 1323, 1329, 1335, 1360, 1368, 1374, 1412, 1456, 1481, 1487, 1490, 1534, 1633, 1655, 1689, 1714, 1776, 2926, 3021, 3030, 3056, 3077, 3104, 3125, 3140, 3141, 3153, 3164, 3171, 3185, 3194, 3207, 3236
Zero-point energy: 684.0 kJ/mol
Entropy at 298.15 K (vibrations below 60 cm^-1 counted as 60): 525.5 J/(mol K)
Rotational constants (GHz): 0.619, 0.376, 0.259